# Conformers (computed, gas phase, atoms numbered as in the SMILES, hydrogens last, ±0.4 kJ/mol)

## N[C@@H]1NC[C@@H](C=O)CN1C[C@H](N)c1nnns1

conformer: shape | relative energy (kJ/mol)
- 1: H18-N1-C2-N3 -54°; C4-C5-C6-O7 118°; C8-N9-C10-C11 -149°; N9-C10-C11-N12 157°; C10-C11-N12-H31 165°; N1 on C2 equatorial; C6 on C5 equatorial; C10 on N9 equatorial | 0.00
- 2: H18-N1-C2-N3 -53°; C4-C5-C6-O7 1°; C8-N9-C10-C11 -149°; N9-C10-C11-N12 159°; C10-C11-N12-H31 167°; N1 on C2 equatorial; C6 on C5 equatorial; C10 on N9 equatorial | 2.10
- 3: H18-N1-C2-N3 42°; C4-C5-C6-O7 -3°; C8-N9-C10-C11 -82°; N9-C10-C11-N12 -58°; C10-C11-N12-H31 161°; N1 on C2 equatorial; C6 on C5 equatorial; C10 on N9 equatorial | 4.33
- 4: H18-N1-C2-N3 -58°; C4-C5-C6-O7 116°; C8-N9-C10-C11 -111°; N9-C10-C11-N12 51°; C10-C11-N12-H31 -67°; N1 on C2 equatorial; C6 on C5 equatorial; C10 on N9 equatorial | 4.55

## C=CC[C@@H]1CC[C@@H]1c1ccc([N+](=O)[O-])cc1

- 1: C1-C2-C3-C4 116°; C2-C3-C4-C5 -73°; C6-C7-C8-C9 -167°; C10-C11-N12-O13 1° | 0.00
- 2: C1-C2-C3-C4 3°; C2-C3-C4-C5 -179°; C6-C7-C8-C9 160°; C10-C11-N12-O13 -180° | 1.36
- 3: C1-C2-C3-C4 115°; C2-C3-C4-C5 -70°; C6-C7-C8-C9 -19°; C10-C11-N12-O13 0° | 1.68
- 4: C1-C2-C3-C4 -118°; C2-C3-C4-C5 -73°; C6-C7-C8-C9 13°; C10-C11-N12-O13 0° | 1.69
- 5: C1-C2-C3-C4 -1°; C2-C3-C4-C5 -75°; C6-C7-C8-C9 12°; C10-C11-N12-O13 -179° | 1.86

## C=CC[C@@H]1CC[C@H]1c1ccc([N+](=O)[O-])cc1

- 1: C1-C2-C3-C4 -116°; C2-C3-C4-C5 171°; C6-C7-C8-C9 51°; C10-C11-N12-O13 180° | 0.00
- 2: C1-C2-C3-C4 115°; C2-C3-C4-C5 -69°; C6-C7-C8-C9 51°; C10-C11-N12-O13 -180° | 1.39
- 3: C1-C2-C3-C4 -117°; C2-C3-C4-C5 -67°; C6-C7-C8-C9 51°; C10-C11-N12-O13 0° | 2.17
- 4: C1-C2-C3-C4 117°; C2-C3-C4-C5 172°; C6-C7-C8-C9 109°; C10-C11-N12-O13 179° | 3.39
- 5: C1-C2-C3-C4 116°; C2-C3-C4-C5 -68°; C6-C7-C8-C9 130°; C10-C11-N12-O13 180° | 3.49

## COC(=O)c1ccc(C(C)C)nc1

- 1: C1-O2-C3-O4 0°; O2-C3-C5-C6 -178°; C7-C8-C9-C10 120° | 0.00
- 2: C1-O2-C3-O4 0°; O2-C3-C5-C6 -180°; C7-C8-C9-C10 62° | 3.40
- 3: C1-O2-C3-O4 0°; O2-C3-C5-C6 -2°; C7-C8-C9-C10 105° | 3.75
- 4: C1-O2-C3-O4 0°; O2-C3-C5-C6 0°; C7-C8-C9-C10 -61° | 4.66